Isomers of C8H16OSi (computed, isolated molecules, 298.15 K, ±0.2 kcal/mol)

isomer: relative enthalpy (kcal/mol)
- C=C[C@H](CO)C[C@@H]([SiH3])C=C: 0.0
- C=C[C@H](CO)C[C@H]([SiH3])C=C: 0.3